# Isomers (calculated, gas phase, 298.15 K)

## C7H10O3 (±0.009 eV)

isomer	relative enthalpy (eV)
C=C[C@@H]1C[C@@H](OC)OC1=O	0.000
C=C[C@@H]1C[C@H](OC)OC1=O	0.045

## C9H16ClF2NO (±0.01 eV)

isomer	relative enthalpy (eV)
CC(C)[C@@H]1CC[C@@](F)(Cl)[C@H](F)[C@]1(N)O	0.000
CC(C)[C@@H]1CC[C@@](F)(Cl)[C@H](F)[C@@]1(N)O	0.042
CC(C)[C@@H]1CC[C@](F)(Cl)[C@@H](F)[C@]1(N)O	0.076
CC(C)[C@@H]1CC[C@](F)(Cl)[C@H](F)[C@@]1(N)O	0.104

## C8H8N2O3S (±0.03 eV)

isomer	relative enthalpy (eV)
CC(=O)c1cc(NC(=O)CC=O)sn1	0.000
O=C[C@@H]1SCO[C@H]1Oc1ccncn1	1.004
CS(=O)(=O)c1cncc(CO)c1C#N	1.270
CSc1cc(NO)cc2oc(O)nc12	1.588
CO[C@@H]1Sc2cc(C(=O)CO)nnc21	2.630

## C5H8O4 (±0.008 eV)

isomer	relative enthalpy (eV)
COC(=O)/C=C/COO	0.000
COC(=O)/C=C\COO	0.012

## C5H9FO2 (±0.016 eV)

isomer	relative enthalpy (eV)
COCCC(=O)CF	0.000
CC(C)O[C@@]1(F)CO1	0.268

## C14H12FN (±0.03 eV)

isomer	relative enthalpy (eV)
Nc1cccc(/C=C/c2ccc(F)cc2)c1	0.000
Fc1ccc(C/N=C/c2ccccc2)cc1	0.294
N#Cc1ccc([C@H]2C=C[C@@H](CF)C=C2)cc1	0.864